# Enthalpies of isomers, computed (gas phase, 298.15 K, from a machine-learned potential, ±0.3 kcal/mol)

## C10H15F3O2

isomer	relative enthalpy (kcal/mol)
C=C(CO/C=C\C(C)(C)C)OC(F)(F)F	2.5
C=C(CO/C=C/C(C)(C)C)OC(F)(F)F	0.0

## C6H10S3

isomer	relative enthalpy (kcal/mol)
C#CCCSSCSC	41.7
C=C[C@@H](S)S/C=C\SC	35.5
C=C[C@@H](SC)S/C=C\S	33.8
C1CS[C@@H]2SCS[C@H]2C1	0.0

## C12H16N4O2Si

isomer	relative enthalpy (kcal/mol)
CO/C(=N\c1nc([Si](C)(C)C)no1)c1ccncc1	3.4
CO/C(=N/c1nc([Si](C)(C)C)no1)c1ccncc1	0.0

## C12H13N

isomer	relative enthalpy (kcal/mol)
C/C(=C\c1ccc(C)cc1)CC#N	0.4
C/C(=C/c1ccc(C)cc1)CC#N	0.0

## C8H14OS

isomer	relative enthalpy (kcal/mol)
C[S@@](=O)[C@@H]1C=C1C(C)(C)C	65.1
C=CC[C@@H]1CC[C@H]1[S@@](C)=O	46.4
COC[C@@H]1CCC=C1SC	24.0
CO[C@@H]1C=CCC[C@H]1SC	23.4
C[C@@H]1CCC=C[C@H]1[S@](C)=O	22.1
CSC1=CCC[C@@H]1CCO	15.6
CS[C@@H]1C=CCC[C@H]1CO	12.3
CS[C@@H]1CC[C@H](C(C)=O)C1	0.0

## C11H14N2O3S

isomer	relative enthalpy (kcal/mol)
CC(=O)[C@@H]1C[C@H](S(C)(=O)=O)Cc2cnncc21	2.4
CC(=O)[C@@H]1C[C@@H](S(C)(=O)=O)Cc2cnncc21	0.0